A distorted molecule, calculated positions (pm), displacements from the relaxed shape (pm), forces (nN, ±0.014) and work on the way back, half of force times distance (zJ). Atoms in the order of the SMILES, hydrogens last

**NC(=O)C#CCC(N)=O**

atom	x (pm)	y (pm)	z (pm)	dx (pm)	dy (pm)	dz (pm)	Fx (nN)	Fy (nN)	Fz (nN)	work (zJ)
N1	212.0	270.3	29.9	1.8	1.9	-0.2	1.331	3.171	0.876	-4
C2	195.4	147.2	-14.4	2.8	5.0	1.5	-2.425	-4.019	-0.686	14
O3	274.7	78.1	-74.5	-2.8	-1.4	1.5	1.569	0.573	-0.378	3
C4	63.8	83.6	11.7	2.4	-1.6	-0.6	-1.404	0.631	0.735	2
C5	-44.7	31.6	32.7	-0.3	1.3	1.4	0.735	0.314	0.209	0
C6	-171.3	-43.3	52.6	-3.3	1.2	3.9	3.640	-0.795	-3.745	14
C7	-167.8	-187.3	-12.3	0.8	-1.8	-1.5	1.036	4.206	1.720	5
N8	-57.8	-226.6	-73.2	-1.5	-2.7	1.7	3.100	0.869	-1.017	4
O9	-264.9	-252.7	0.4	2.4	2.5	-0.7	-4.417	-3.221	0.355	9
H10	303.4	315.8	16.4	5.1	2.4	3.1	-1.632	-0.741	0.232	5
H11	137.5	317.7	79.7	0.4	1.1	1.2	0.749	-0.370	-0.430	0
H12	-194.4	-56.1	153.4	-2.8	-0.8	-1.2	-0.566	-0.263	2.604	1
H13	-249.9	8.8	3.0	1.5	-0.1	-0.4	-1.114	0.521	-0.393	1
H14	21.2	-165.0	-83.6	-2.8	-0.9	-2.5	-0.223	-0.029	0.147	0
H15	-52.2	-315.6	-116.6	1.4	0.4	-2.1	-0.377	-0.852	-0.230	0

Sum of the work: 54 zJ. Energy above the relaxed shape: 53 zJ